Bond dissociation enthalpies, computed (isolated molecules, 298.15 K, from a machine-learned potential, ±0.02 eV)

OCc1ccc(S)nc1

bond	radicals formed	bond dissociation enthalpy (eV)
C-O	hydroxyl radical, [OH] + [CH2]c1ccc(S)nc1	3.508
C-C	[CH2]O + Sc1cc[c]cn1	4.361
C-S	OCc1cc[c]nc1 + sulfanyl radical, [SH]	3.692
O-H	[O]Cc1ccc(S)nc1 + hydrogen atom, [H]	4.581
C-H	O[CH]c1ccc(S)nc1 + hydrogen atom, [H]	3.596
C-H	OCc1[c]cc(S)nc1 + hydrogen atom, [H]	4.897
C-H	OCc1c[c]c(S)nc1 + hydrogen atom, [H]	4.919
S-H	OCc1ccc([S])nc1 + hydrogen atom, [H]	3.734
C-H	OCc1[c]nc(S)cc1 + hydrogen atom, [H]	4.674

[SiH3]OCc1ccncc1

bond	radicals formed	bond dissociation enthalpy (eV)
O-Si	[SiH3] + [O]Cc1ccncc1	4.861
C-O	[O][SiH3] + [CH2]c1ccncc1	3.641
C-C	[CH2]O[SiH3] + [c]1ccncc1	4.308
Si-H	[SiH2]OCc1ccncc1 + hydrogen atom, [H]	4.030
C-H	[SiH3]O[CH]c1ccncc1 + hydrogen atom, [H]	3.617
C-H	[SiH3]OCc1[c]cncc1 + hydrogen atom, [H]	4.900
C-H	[SiH3]OCc1c[c]ncc1 + hydrogen atom, [H]	4.652